# Computed acidities (isolated molecules, 298.15 K, from a machine-learned potential, ±0.5 kcal/mol)

## CC#CN1C=CNC=C1

ion formed: atom, deprotonation enthalpy (kcal/mol)
- CC#CN1C=C[N-]C=C1: N, 360.5

## CC(=O)N1C=CNC=C1

- CC(=O)N1C=C[N-]C=C1: N, 351.8
- [CH2-]C(=O)N1C=CNC=C1: C, 369.2

## CC(C)N1C=CNC=C1

- CC(C)N1C=C[N-]C=C1: N, 362.3